# Calculated enthalpies of isomers (gas phase, 298.15 K)

## C14H19N5O4S (±0.015 eV)

{"isomer": "CC(=O)[C@]1(S)CCN[C@H](C(N)=O)[C@@H]1OC(=O)c1cnc(N)c(N)c1", "delta_h_relative_to_the_lowest_isomer_listed_ev": 0.000}
{"isomer": "CC(=O)[C@]1(S)CCN[C@@H](C(N)=O)[C@H]1OC(=O)c1cnc(N)c(N)c1", "delta_h_relative_to_the_lowest_isomer_listed_ev": 0.024}
{"isomer": "CC(=O)[C@]1(S)CCN[C@H](C(N)=O)[C@H]1OC(=O)c1cnc(N)c(N)c1", "delta_h_relative_to_the_lowest_isomer_listed_ev": 0.109}
{"isomer": "CC(=O)[C@]1(S)CCN[C@@H](C(N)=O)[C@@H]1OC(=O)c1cnc(N)c(N)c1", "delta_h_relative_to_the_lowest_isomer_listed_ev": 0.183}

## C10H13BrO2 (±0.02 eV)

{"isomer": "CC(=O)CCC[C@H](Br)c1ccco1", "delta_h_relative_to_the_lowest_isomer_listed_ev": 0.000}
{"isomer": "COCC[C@H](Br)Oc1ccccc1", "delta_h_relative_to_the_lowest_isomer_listed_ev": 0.260}

## C11H14N2O4S (±0.012 eV)

{"isomer": "CCC(=O)Nc1cccc([C@H](O)S/C=N\\O)c1O", "delta_h_relative_to_the_lowest_isomer_listed_ev": 0.000}
{"isomer": "CCC(=O)Nc1cccc([C@H](O)S/C=N/O)c1O", "delta_h_relative_to_the_lowest_isomer_listed_ev": 0.137}